# Geometry and vibrations, calculated (gas phase, Å, at the energy minimum)

## C#CNC(=O)[C@]1(C(=O)OC)CCc2c(ncnc2B(O)O)C1, C13H14BN3O5

Frequencies (harmonic, cm-1): 29, 32, 43, 48, 65, 74, 101, 126, 131, 156, 171, 189, 197, 210, 223, 258, 286, 304, 328, 332, 353, 396, 404, 420, 435, 445, 478, 501, 522, 543, 544, 596, 599, 630, 645, 664, 678, 691, 719, 740, 767, 785, 818, 842, 860, 875, 917, 956, 960, 988, 1008, 1025, 1034, 1040, 1083, 1092, 1115, 1160, 1169, 1185, 1196, 1216, 1223, 1232, 1246, 1260, 1276, 1290, 1337, 1351, 1372, 1389, 1392, 1434, 1459, 1471, 1480, 1484, 1491, 1496, 1498, 1505, 1540, 1585, 1613, 1750, 1776, 2220, 3033, 3052, 3071, 3072, 3111, 3116, 3129, 3157, 3187, 3191, 3473, 3528, 3726, 3846
Zero-point energy: 171.9 kcal/mol
Entropy at 298.15 K (vibrations below 60 cm^-1 counted as 60): 620.0 J/(mol K)
Rotational constants (GHz): 0.556, 0.163, 0.159

36
C13H14BN3O5
C 2.08 3.33 4.80
C 1.70 2.82 3.77
N 1.27 2.27 2.62
C 1.35 0.91 2.39
O 1.82 0.14 3.18
C 0.72 0.44 1.06
C 0.96 1.45 -0.06
O 0.59 2.60 -0.02
O 1.58 0.92 -1.11
C 1.79 1.83 -2.20
C -0.81 0.37 1.29
C -1.54 -0.07 0.03
C -0.91 -1.28 -0.62
C 0.40 -1.67 -0.29
N 0.98 -2.73 -0.86
C 0.27 -3.39 -1.76
N -0.97 -3.10 -2.16
C -1.56 -2.03 -1.59
B -3.02 -1.79 -2.18
O -3.47 -2.67 -3.11
O -3.78 -0.74 -1.78
C 1.22 -0.96 0.74
H 2.42 3.77 5.70
H 0.89 2.85 1.89
H 2.30 1.25 -2.96
H 0.83 2.19 -2.57
H 2.39 2.67 -1.88
H -1.18 1.34 1.62
H -0.97 -0.34 2.10
H -1.57 0.75 -0.69
H -2.58 -0.29 0.27
H 0.74 -4.25 -2.22
H -2.78 -3.33 -3.26
H -4.63 -0.74 -2.24
H 1.20 -1.53 1.67
H 2.26 -0.95 0.41

## C#CNC(=O)[C@]1(N(C)C)CCc2ccccc2C1, C15H18N2O

Frequencies (harmonic, cm-1): 42, 55, 82, 87, 112, 154, 162, 187, 198, 246, 252, 258, 291, 313, 343, 365, 392, 401, 415, 426, 435, 482, 504, 514, 524, 536, 589, 603, 638, 672, 675, 725, 759, 760, 772, 805, 848, 880, 893, 926, 948, 963, 980, 998, 1019, 1029, 1054, 1069, 1085, 1108, 1123, 1140, 1142, 1173, 1183, 1193, 1210, 1227, 1239, 1242, 1258, 1284, 1303, 1324, 1340, 1362, 1370, 1387, 1447, 1469, 1476, 1483, 1490, 1494, 1497, 1500, 1509, 1511, 1525, 1528, 1631, 1658, 1776, 2217, 2979, 2992, 3027, 3037, 3049, 3082, 3090, 3092, 3095, 3114, 3124, 3150, 3165, 3172, 3189, 3204, 3474, 3542
Zero-point energy: 189.9 kcal/mol
Entropy at 298.15 K (vibrations below 60 cm^-1 counted as 60): 535.8 J/(mol K)
Rotational constants (GHz): 0.860, 0.261, 0.252

36
C15H18N2O
C -1.30 3.83 3.84
C -0.92 2.90 3.18
N -0.50 1.85 2.44
C -0.11 1.96 1.12
O -0.13 3.00 0.50
C 0.25 0.61 0.50
N 0.89 -0.21 1.54
C 2.21 0.31 1.91
C 1.01 -1.63 1.21
C 1.13 0.84 -0.75
C 0.33 0.88 -2.05
C -0.38 -0.42 -2.21
C -0.34 -1.19 -3.37
C -0.99 -2.42 -3.43
C -1.68 -2.89 -2.32
C -1.73 -2.13 -1.16
C -1.08 -0.90 -1.10
C -1.13 -0.01 0.11
H -1.64 4.66 4.41
H -0.33 0.95 2.87
H 2.96 0.17 1.12
H 2.14 1.37 2.14
H 2.56 -0.22 2.80
H 1.63 -1.81 0.32
H 0.04 -2.07 1.04
H 1.48 -2.14 2.05
H 1.69 1.77 -0.62
H 1.85 0.02 -0.82
H 0.99 1.07 -2.89
H -0.38 1.71 -2.00
H 0.21 -0.83 -4.23
H -0.95 -3.01 -4.34
H -2.19 -3.85 -2.36
H -2.26 -2.50 -0.29
H -1.79 0.83 -0.12
H -1.55 -0.52 0.97

## C#CNC(=O)[C@H]1C[C@H]2NCC[C@]23CCC[C@@H](CN)[C@H]3C1, C16H25N3O

Frequencies (harmonic, cm-1): 37, 51, 69, 87, 109, 124, 152, 167, 186, 199, 214, 247, 254, 271, 289, 309, 313, 340, 353, 383, 416, 419, 442, 474, 493, 521, 525, 559, 577, 601, 630, 656, 664, 704, 747, 758, 791, 805, 848, 853, 863, 871, 888, 894, 916, 929, 956, 962, 975, 992, 1007, 1014, 1032, 1041, 1045, 1087, 1100, 1104, 1109, 1116, 1123, 1128, 1144, 1156, 1165, 1186, 1210, 1228, 1236, 1252, 1257, 1267, 1294, 1308, 1310, 1318, 1320, 1334, 1341, 1354, 1360, 1371, 1373, 1377, 1383, 1390, 1396, 1401, 1405, 1416, 1424, 1437, 1484, 1487, 1491, 1494, 1500, 1510, 1514, 1528, 1600, 1664, 1767, 2210, 2968, 2968, 2984, 2991, 3005, 3023, 3035, 3039, 3046, 3052, 3054, 3066, 3073, 3075, 3080, 3082, 3097, 3101, 3106, 3128, 3205, 3476, 3501, 3511, 3588
Zero-point energy: 251.2 kcal/mol
Entropy at 298.15 K (vibrations below 60 cm^-1 counted as 60): 570.0 J/(mol K)
Rotational constants (GHz): 0.574, 0.231, 0.208

45
C16H25N3O
C 1.15 -5.20 2.58
C 0.76 -4.33 1.83
N 0.32 -3.35 1.02
C 0.55 -3.36 -0.34
O 1.16 -4.24 -0.90
C 0.02 -2.14 -1.07
C -1.47 -1.80 -0.79
C -1.74 -0.72 0.24
N -1.47 -1.19 1.61
C -1.22 0.01 2.41
C -0.28 0.79 1.50
C -0.87 0.58 0.08
C -1.75 1.77 -0.31
C -0.93 3.02 -0.60
C 0.12 2.77 -1.68
C 1.04 1.60 -1.34
C 2.08 1.96 -0.27
N 3.12 2.88 -0.70
C 0.17 0.37 -1.04
C 0.94 -0.93 -0.82
H 1.50 -5.96 3.22
H -0.23 -2.58 1.41
H 0.10 -2.41 -2.12
H -1.92 -1.48 -1.73
H -2.01 -2.71 -0.50
H -2.79 -0.42 0.15
H -2.26 -1.72 1.96
H -2.14 0.58 2.58
H -0.78 -0.24 3.37
H 0.72 0.38 1.58
H -0.23 1.84 1.77
H -2.32 1.50 -1.21
H -2.48 1.96 0.48
H -1.60 3.83 -0.92
H -0.45 3.37 0.31
H 0.70 3.68 -1.85
H -0.39 2.55 -2.62
H 1.62 1.35 -2.24
H 1.61 2.39 0.61
H 2.58 1.05 0.07
H 3.60 2.51 -1.51
H 2.72 3.77 -0.98
H -0.41 0.23 -1.95
H 1.80 -0.99 -1.49
H 1.34 -0.97 0.20

## C#CNC(=O)[C@H]1C[C@H]2NCC[C@]23CCC[C@@H](CN)[C@@H]3C1, C16H25N3O

Frequencies (harmonic, cm-1): 45, 60, 65, 83, 91, 125, 147, 154, 174, 190, 222, 242, 264, 283, 295, 323, 339, 368, 381, 396, 409, 418, 436, 438, 470, 508, 522, 526, 539, 602, 666, 672, 684, 719, 730, 739, 792, 814, 820, 842, 858, 882, 896, 901, 917, 938, 945, 955, 975, 995, 1008, 1012, 1029, 1040, 1057, 1070, 1083, 1088, 1104, 1122, 1124, 1135, 1146, 1151, 1164, 1183, 1206, 1212, 1231, 1246, 1248, 1258, 1279, 1291, 1294, 1310, 1317, 1322, 1327, 1342, 1350, 1356, 1366, 1376, 1382, 1384, 1390, 1391, 1396, 1426, 1431, 1457, 1486, 1492, 1494, 1495, 1504, 1514, 1522, 1528, 1556, 1655, 1789, 2211, 2978, 3002, 3003, 3011, 3013, 3023, 3045, 3046, 3054, 3056, 3059, 3061, 3062, 3066, 3067, 3077, 3092, 3106, 3112, 3118, 3426, 3475, 3476, 3545, 3554
Zero-point energy: 251.2 kcal/mol
Entropy at 298.15 K (vibrations below 60 cm^-1 counted as 60): 572.8 J/(mol K)
Rotational constants (GHz): 0.532, 0.260, 0.191

45
C16H25N3O
C 2.66 -1.40 -5.41
C 2.03 -1.19 -4.40
N 1.32 -0.96 -3.28
C 1.57 -1.61 -2.08
O 2.40 -2.47 -1.95
C 0.69 -1.07 -0.97
C 0.67 -1.95 0.26
C -0.28 -1.41 1.34
N -0.00 -2.10 2.60
C 1.10 -1.36 3.24
C 1.23 0.00 2.51
C -0.04 0.10 1.64
C -1.15 0.68 2.53
C -2.46 0.95 1.80
C -2.22 1.87 0.62
C -1.21 1.25 -0.34
C -1.03 2.12 -1.59
N -0.85 1.31 -2.81
C 0.13 0.97 0.38
C 1.13 0.34 -0.59
H 3.21 -1.59 -6.29
H 0.64 -0.20 -3.27
H -0.32 -1.02 -1.40
H 0.37 -2.97 0.02
H 1.68 -2.02 0.67
H -1.31 -1.60 1.04
H -0.82 -2.06 3.19
H 2.03 -1.92 3.16
H 0.89 -1.23 4.30
H 2.13 0.02 1.90
H 1.29 0.84 3.20
H -1.32 0.03 3.39
H -0.79 1.63 2.93
H -2.90 0.01 1.44
H -3.19 1.39 2.49
H -3.16 2.07 0.09
H -1.84 2.83 0.98
H -1.65 0.30 -0.67
H -0.15 2.75 -1.48
H -1.89 2.79 -1.68
H -0.73 1.93 -3.61
H -1.72 0.81 -3.00
H 0.52 1.94 0.70
H 2.12 0.27 -0.13
H 1.24 0.96 -1.47

## C#CNC(=O)[C@H]1C[C@H]2NCC[C@@]23CCC[C@H](CN)[C@H]3C1, C16H25N3O

Frequencies (harmonic, cm-1): 33, 52, 82, 94, 100, 102, 118, 153, 162, 200, 207, 229, 239, 255, 276, 298, 302, 338, 341, 369, 421, 424, 464, 477, 483, 511, 518, 531, 545, 562, 611, 641, 670, 682, 690, 728, 743, 797, 814, 838, 849, 862, 868, 898, 911, 925, 941, 953, 966, 983, 1017, 1026, 1035, 1046, 1050, 1073, 1080, 1102, 1113, 1119, 1129, 1132, 1150, 1168, 1176, 1189, 1198, 1208, 1230, 1238, 1260, 1267, 1282, 1298, 1300, 1309, 1318, 1324, 1335, 1354, 1358, 1366, 1370, 1378, 1382, 1392, 1392, 1403, 1416, 1427, 1430, 1444, 1471, 1484, 1493, 1499, 1501, 1507, 1513, 1520, 1526, 1659, 1774, 2209, 2957, 2973, 2983, 2990, 3030, 3034, 3038, 3039, 3044, 3044, 3056, 3058, 3070, 3080, 3089, 3090, 3095, 3098, 3106, 3118, 3470, 3502, 3513, 3590, 3603
Zero-point energy: 250.7 kcal/mol
Entropy at 298.15 K (vibrations below 60 cm^-1 counted as 60): 579.4 J/(mol K)
Rotational constants (GHz): 0.444, 0.263, 0.206

45
C16H25N3O
C 3.53 -2.72 2.25
C 3.53 -1.54 2.50
N 3.53 -0.22 2.77
C 2.46 0.65 2.58
O 2.60 1.82 2.87
C 1.21 0.06 1.98
C -0.02 0.88 2.35
C -1.19 0.28 1.62
N -2.50 0.83 1.92
C -3.37 0.34 0.83
C -2.44 -0.27 -0.26
C -1.06 0.30 0.08
C -0.94 1.72 -0.49
C -0.73 1.69 -2.01
C 0.50 0.88 -2.39
C 0.47 -0.54 -1.82
C -0.48 -1.44 -2.60
N 0.02 -1.65 -3.95
C 0.17 -0.53 -0.31
C 1.41 -0.02 0.45
H 3.53 -3.76 2.04
H 4.37 0.20 3.14
H 1.09 -0.96 2.36
H 0.13 1.93 2.09
H -0.18 0.84 3.43
H -1.23 -0.78 1.90
H -2.45 1.84 1.87
H -4.05 -0.42 1.22
H -3.98 1.15 0.44
H -2.79 -0.01 -1.26
H -2.43 -1.36 -0.18
H -0.11 2.26 -0.04
H -1.84 2.29 -0.26
H -0.63 2.71 -2.38
H -1.62 1.28 -2.50
H 1.39 1.40 -2.03
H 0.59 0.82 -3.48
H 1.47 -0.97 -1.94
H -0.62 -2.38 -2.04
H -1.47 -0.98 -2.68
H -0.65 -2.17 -4.51
H 0.87 -2.21 -3.93
H -0.01 -1.56 0.01
H 2.25 -0.68 0.23
H 1.68 0.98 0.10

## C#CNC(=O)[C@H]1CC[C@@H]2[C@H]1C[C@@H]2F, C10H12FNO

Frequencies (harmonic, cm-1): 39, 53, 93, 97, 126, 181, 247, 279, 333, 369, 404, 421, 484, 514, 524, 549, 561, 586, 635, 689, 704, 740, 788, 831, 877, 885, 928, 946, 976, 992, 1022, 1051, 1074, 1112, 1117, 1129, 1143, 1192, 1212, 1229, 1240, 1265, 1272, 1298, 1306, 1314, 1340, 1351, 1357, 1392, 1415, 1444, 1481, 1494, 1518, 1773, 2210, 3053, 3053, 3075, 3078, 3085, 3102, 3115, 3119, 3127, 3142, 3470, 3601
Zero-point energy: 128.1 kcal/mol
Entropy at 298.15 K (vibrations below 60 cm^-1 counted as 60): 452.7 J/(mol K)
Rotational constants (GHz): 1.452, 0.533, 0.497

25
C10H12FNO
C 0.08 -3.02 2.46
C 0.49 -1.89 2.55
N 0.95 -0.62 2.64
C 0.58 0.44 1.83
O 1.09 1.53 2.00
C -0.42 0.13 0.75
C -1.10 1.37 0.17
C -1.66 0.88 -1.17
C -0.64 -0.13 -1.70
C 0.25 -0.52 -0.47
C 1.43 0.29 -1.09
C 0.61 0.46 -2.37
F 0.49 1.77 -2.81
H -0.28 -4.01 2.40
H 1.65 -0.41 3.33
H -1.16 -0.57 1.14
H -1.87 1.76 0.83
H -0.36 2.15 0.02
H -1.84 1.69 -1.88
H -2.61 0.36 -1.01
H -1.10 -0.94 -2.26
H 0.46 -1.58 -0.33
H 2.37 -0.24 -1.19
H 1.60 1.24 -0.59
H 0.97 -0.13 -3.22